Bonds broken and formed (computed, isolated molecules, 298.15 K, bond dissociation enthalpies in kJ/mol, ±2 kJ/mol)

N#CC1NC(=O)NC1=O + N (ammonia) → NC1NC(=O)NC1=O + C#N (hydrogen cyanide)
Broken: C-C in N#CC1NC(=O)NC1=O 405.5, N-H in N (ammonia) 448.6
Formed: C-N in NC1NC(=O)NC1=O 311.4, C-H in C#N (hydrogen cyanide) 528.3
ΔH = 854.1 - 839.7 = 14.4 kJ/mol

N#CCCCCON=O + Br (hydrogen bromide) → O=NOCCCBr + CC#N (acetonitrile)
Broken: C-C in N#CCCCCON=O 349.7, Br-H in Br (hydrogen bromide) 364.7
Formed: C-Br in O=NOCCCBr 299.0, C-H in CC#N (acetonitrile) 403.1
ΔH = 714.4 - 702.1 = 12.3 kJ/mol